Vibrations of CO[C@@H]1NCC[C@@H](OCc2ccccc2)[C@@H]1NN, C13H21N3O2, calculated (gas phase, harmonic)

Frequencies (harmonic, cm-1): 26, 35, 51, 76, 88, 128, 141, 148, 178, 188, 216, 261, 268, 307, 327, 351, 370, 380, 399, 412, 423, 474, 491, 525, 552, 615, 625, 627, 713, 729, 747, 758, 804, 823, 854, 868, 895, 926, 936, 954, 966, 995, 1011, 1017, 1018, 1022, 1037, 1050, 1084, 1110, 1117, 1126, 1129, 1144, 1170, 1173, 1181, 1182, 1188, 1201, 1222, 1234, 1239, 1272, 1285, 1311, 1329, 1331, 1345, 1350, 1360, 1366, 1384, 1394, 1402, 1408, 1421, 1466, 1484, 1488, 1493, 1497, 1499, 1503, 1507, 1524, 1534, 1634, 1653, 1672, 3013, 3014, 3017, 3022, 3025, 3038, 3052, 3077, 3087, 3090, 3105, 3146, 3166, 3178, 3186, 3195, 3206, 3473, 3535, 3536, 3571
Zero-point energy: 896.9 kJ/mol
Entropy at 298.15 K (vibrations below 60 cm^-1 counted as 60): 551.2 J/(mol K)
Rotational constants (GHz): 0.606, 0.277, 0.274